Electron affinities of radicals (computed, gas phase, 298.15 K, from a machine-learned potential, ±0.5 kcal/mol)

{"radical": "CCc1c(C=O)ncnc1COc1cccc([O])c1", "anion": "CCc1c(C=O)ncnc1COc1cccc([O-])c1", "electron_affinity_kcal_per_mol": 59.0}
{"radical": "CCc1cc(C[NH])ccn1", "anion": "CCc1cc(C[NH-])ccn1", "electron_affinity_kcal_per_mol": 27.8}
{"radical": "CC(=O)[N]C(CP(C)C)C(=O)O", "anion": "CC(=O)[N-]C(CP(C)C)C(=O)O", "electron_affinity_kcal_per_mol": 86.6}
{"radical": "CC(=O)N[C](CP(C)C)C(=O)O", "anion": "CC(=O)N[C-](CP(C)C)C(=O)O", "electron_affinity_kcal_per_mol": 41.3}
{"radical": "[CH2]S(=O)(=O)c1c[nH]c(C(N)=O)n1", "anion": "[CH2-]S(=O)(=O)c1c[nH]c(C(N)=O)n1", "electron_affinity_kcal_per_mol": 55.8}
{"radical": "CS(=O)(=O)C1=C[N]C(C(N)=O)=N1", "anion": "CS(=O)(=O)c1c[n-]c(C(N)=O)n1", "electron_affinity_kcal_per_mol": 92.4}
{"radical": "CS(=O)(=O)c1c[nH]c(C([NH])=O)n1", "anion": "CS(=O)(=O)c1c[nH]c(C([NH-])=O)n1", "electron_affinity_kcal_per_mol": 85.6}
{"radical": "[O]c1cnn(Cn2ccnc2)n1", "anion": "[O-]c1cnn(Cn2ccnc2)n1", "electron_affinity_kcal_per_mol": 65.5}
{"radical": "O=CCCC(=O)[CH]C(=O)O", "anion": "O=CCCC(=O)[CH-]C(=O)O", "electron_affinity_kcal_per_mol": 79.4}
{"radical": "[O]C(=O)CC(=O)CCC=O", "anion": "O=CCCC(=O)CC(=O)[O-]", "electron_affinity_kcal_per_mol": 91.7}
{"radical": "CC(=O)C[C](C(=O)O)C(=O)O", "anion": "CC(=O)C[C-](C(=O)O)C(=O)O", "electron_affinity_kcal_per_mol": 76.1}
{"radical": "CC(=O)CC(C([O])=O)C(=O)O", "anion": "CC(=O)CC(C(=O)[O-])C(=O)O", "electron_affinity_kcal_per_mol": 108.8}
{"radical": "[NH]c1cnc(C=O)nc1", "anion": "[NH-]c1cnc(C=O)nc1", "electron_affinity_kcal_per_mol": 66.1}